# Reaction thermochemistry, computed (gas phase, 298.15 K, from a machine-learned potential, ±3 kJ/mol)

reaction: type | ΔH (kJ/mol) | ΔG (kJ/mol) | log10 K
NCC1CCC(=O)C(C(F)(F)F)C1 + chlorine, ClCl → NCC1(Cl)CCC(=O)C(C(F)(F)F)C1 + hydrogen chloride, Cl: chlorination of a saturated carbon | -141.6 | -135.9 | 23.8
NCC1CCC(=O)C(C(F)(F)F)C1 + methylamine, CN → CN=C1CCC(CN)CC1C(F)(F)F + water, O: imine formation with methylamine | -1.3 | 3.9 | -0.7
NCC1CCC(=O)C(C(F)(F)F)C1 + chlorine, ClCl → NCC1CCC(=O)C(Cl)(C(F)(F)F)C1 + hydrogen chloride, Cl: chlorination of a saturated carbon | -107.0 | -102.5 | 17.9
NCC1CCC(=O)C(C(F)(F)F)C1 + methane, C → CC1CCC(=O)C(C(F)(F)F)C1 + methylamine, CN: exchange of groups with methane | 18.2 | 10.3 | -1.8
NC(=O)CC=CCC=O + methylamine, CN → CN=CCC=CCC(N)=O + water, O: imine formation with methylamine | -25.7 | -18.5 | 3.2
NC(=O)CC=CCC=O + hydrogen, [H][H] → NC(=O)CCCCC=O: hydrogenation of the C=C bond | -119.9 | -79.3 | 13.9
NC(=O)CC=CCC=O + hydrogen chloride, Cl → NC(=O)CCC(Cl)CC=O: addition of hydrogen chloride to the C=C bond | -59.4 | -14.8 | 2.6
NC(=O)CC=CCC=O + methane, C → acetamide, CC(N)=O + CC=CCC=O: exchange of groups with methane | 19.0 | 1.3 | -0.2